# Vibrations, computed (isolated molecules, harmonic)

## N#C[C@@H](CO)OP(=O)(O)O, C3H6NO5P

Frequencies (harmonic, cm-1): 36, 78, 120, 147, 165, 200, 214, 242, 303, 362, 387, 417, 436, 490, 514, 529, 549, 666, 806, 908, 958, 991, 996, 1051, 1065, 1088, 1113, 1140, 1253, 1300, 1314, 1382, 1418, 1465, 1495, 2303, 3038, 3081, 3111, 3672, 3852, 3857
Zero-point energy: 69.4 kcal/mol
Entropy at 298.15 K (vibrations below 60 cm^-1 counted as 60): 431.7 J/(mol K)
Rotational constants (GHz): 1.761, 0.875, 0.683

## CC(=O)NC/C=C\C(=O)OO, C6H9NO4

Frequencies (harmonic, cm-1): 24, 42, 57, 78, 97, 157, 184, 243, 299, 355, 391, 423, 459, 492, 503, 544, 622, 643, 732, 779, 836, 873, 922, 942, 989, 1007, 1018, 1060, 1081, 1132, 1210, 1254, 1281, 1316, 1396, 1408, 1439, 1478, 1482, 1492, 1502, 1542, 1688, 1741, 1759, 3060, 3094, 3146, 3149, 3149, 3189, 3213, 3518, 3651
Zero-point energy: 97.4 kcal/mol
Entropy at 298.15 K (vibrations below 60 cm^-1 counted as 60): 456.0 J/(mol K)
Rotational constants (GHz): 2.330, 0.531, 0.479

## C#Cc1cccc2cc(C=C)[nH]c12, C12H9N

Frequencies (harmonic, cm-1): 64, 96, 117, 139, 181, 252, 296, 355, 382, 424, 426, 464, 554, 564, 570, 591, 598, 615, 629, 668, 728, 738, 756, 789, 821, 881, 904, 914, 976, 992, 1008, 1026, 1052, 1075, 1161, 1183, 1242, 1267, 1317, 1322, 1350, 1385, 1439, 1464, 1475, 1532, 1571, 1635, 1650, 1688, 2159, 3152, 3181, 3186, 3199, 3211, 3247, 3250, 3461, 3674
Zero-point energy: 107.3 kcal/mol
Entropy at 298.15 K (vibrations below 60 cm^-1 counted as 60): 428.8 J/(mol K)
Rotational constants (GHz): 1.267, 0.672, 0.439